Conformers (calculated, isolated molecules, atoms numbered as in the SMILES, hydrogens last, ±0.1 kcal/mol):

NS(=O)(=O)C[C@]1(Cl)C[C@@H]2SCO[C@H]2N1C(F)F:

conformer: shape | energy above the lowest (kcal/mol)
1: H18-N1-S2-O3 41°; N1-S2-C5-C6 -81°; S2-C5-C6-Cl7 61°; C13-N14-C15-F16 -76° | 0.00
2: H18-N1-S2-O3 -107°; N1-S2-C5-C6 137°; S2-C5-C6-Cl7 170°; C13-N14-C15-F16 152° | 0.88
3: H18-N1-S2-O3 11°; N1-S2-C5-C6 -88°; S2-C5-C6-Cl7 168°; C13-N14-C15-F16 -90° | 2.08
4: H18-N1-S2-O3 130°; N1-S2-C5-C6 174°; S2-C5-C6-Cl7 67°; C13-N14-C15-F16 -74° | 2.14
5: H18-N1-S2-O3 6°; N1-S2-C5-C6 170°; S2-C5-C6-Cl7 -178°; C13-N14-C15-F16 -162° | 2.69

COCOC(=O)[C@H](O)OC(C)=O:

1: C1-O2-C3-O4 -69°; O2-C3-O4-C5 -84°; C3-O4-C5-O6 -2°; O4-C5-C7-O8 -164°; C5-C7-O8-H19 -27°; hydrogen bond O8-H···O6 2.16 Å | 0.00
2: C1-O2-C3-O4 72°; O2-C3-O4-C5 178°; C3-O4-C5-O6 5°; O4-C5-C7-O8 172°; C5-C7-O8-H19 -24° | 0.02
3: C1-O2-C3-O4 69°; O2-C3-O4-C5 87°; C3-O4-C5-O6 3°; O4-C5-C7-O8 -16°; C5-C7-O8-H19 -48°; hydrogen bond O8-H···O12 2.24 Å | 0.20
4: C1-O2-C3-O4 -66°; O2-C3-O4-C5 -82°; C3-O4-C5-O6 -8°; O4-C5-C7-O8 -64°; C5-C7-O8-H19 170°; hydrogen bond O8-H···O12 2.17 Å | 1.65

CC(C)(C)[C@H]1C(=O)OC[C@H]1Cc1ccccc1:

1: C1-C2-C5-C6 -49°; C9-C10-C11-C12 -64°; C10-C11-C12-C13 -69° | 0.00
2: C1-C2-C5-C6 57°; C9-C10-C11-C12 -59°; C10-C11-C12-C13 -75° | 2.34
3: C1-C2-C5-C6 -175°; C9-C10-C11-C12 -153°; C10-C11-C12-C13 -137° | 3.36

CN[C@H]1CCc2ccc(/N=N/c3nnns3)cc2[C@H]1C(F)(F)F:

1: C1-N2-C3-C4 176°; C8-C9-N10-N11 0°; N10-N11-C12-N13 180°; C18-C19-C20-F21 56° | 0.00
2: C1-N2-C3-C4 176°; C8-C9-N10-N11 -178°; N10-N11-C12-N13 -179°; C18-C19-C20-F21 55° | 0.25
3: C1-N2-C3-C4 77°; C8-C9-N10-N11 0°; N10-N11-C12-N13 178°; C18-C19-C20-F21 -51° | 1.54
4: C1-N2-C3-C4 59°; C8-C9-N10-N11 -178°; N10-N11-C12-N13 -179°; C18-C19-C20-F21 167° | 1.57
5: C1-N2-C3-C4 133°; C8-C9-N10-N11 -2°; N10-N11-C12-N13 180°; C18-C19-C20-F21 171° | 1.66

CN[C@H]1CCc2ccc(/N=N/c3nnns3)cc2[C@@H]1C(F)(F)F:

1: C1-N2-C3-C4 60°; C8-C9-N10-N11 1°; N10-N11-C12-N13 -179°; C18-C19-C20-F21 -175° | 0.00
2: C1-N2-C3-C4 163°; C8-C9-N10-N11 179°; N10-N11-C12-N13 179°; C18-C19-C20-F21 -178° | 0.08
3: C1-N2-C3-C4 -89°; C8-C9-N10-N11 0°; N10-N11-C12-N13 -179°; C18-C19-C20-F21 -61° | 3.48
4: C1-N2-C3-C4 162°; C8-C9-N10-N11 0°; N10-N11-C12-N13 41°; C18-C19-C20-F21 -180° | 4.00
5: C1-N2-C3-C4 60°; C8-C9-N10-N11 180°; N10-N11-C12-N13 38°; C18-C19-C20-F21 65° | 4.11

CC(=O)c1ccc(C(F)(F)F)nc1:

1: C1-C2-C4-C5 -180°; C6-C7-C8-F9 0° | 0.00
2: C1-C2-C4-C5 -1°; C6-C7-C8-F9 -119° | 0.73